**Geometry, computed (gas phase, Å, at the energy minimum)**

46
C15H26N2OSSi
Si 2.5388 0.2572 -0.4113
C -2.1193 -2.6785 0.3924
C 3.1535 0.8281 -2.0813
C -1.4261 -3.0057 1.5323
C -2.1486 2.1925 -0.1899
H 3.5015 0.3487 1.8848
C 3.7789 0.7392 0.9048
H 1.7377 -1.9196 -1.2868
C -3.3754 -2.1217 0.7588
H -0.8890 -3.6064 -1.0968
H -1.7884 1.5903 -2.2137
S -2.3585 -2.6121 2.8953
C 0.4906 0.8893 1.4319
H 2.4788 0.5245 -2.8829
H -2.8271 1.3494 -0.0252
H 3.8645 1.8242 0.9894
H -1.6319 0.5095 1.7737
H -2.2506 3.0004 1.7833
C 2.3361 -1.6028 -0.4312
C -1.4920 2.5453 1.1443
H -1.1996 -0.6173 0.1903
H -4.1189 -1.7773 0.0520
O -0.5017 -1.5585 -2.7229
H 0.6130 -0.1660 1.6991
C -1.6154 -2.7988 -1.0117
H 3.3116 -2.0870 -0.5079
H -0.7176 3.3039 0.9974
H 3.2552 1.9143 -2.1164
H -2.4295 -3.0385 -1.6956
H -0.6304 2.7587 -1.6033
C 0.8904 1.1092 -0.0386
H -0.8746 1.5370 2.9448
H -2.7778 3.0247 -0.5115
N -0.8350 -0.5051 -0.7388
C -0.9154 1.3326 1.8734
H 4.1326 0.3970 -2.2970
C -0.9319 -1.5551 -1.5811
H 4.7678 0.3476 0.6604
H 1.8568 -1.9673 0.4796
H 0.2983 0.5485 -2.0442
H 1.2225 1.4268 2.0383
H 1.0896 2.1797 -0.1718
C -0.1824 0.7455 -1.0848
N -3.6382 -2.0239 2.0478
C -1.1985 1.8635 -1.3356
H -0.4441 -3.4459 1.6061

Structure: C[Si](C)(C)[C@@H]1CCCCC[C@@H]1NC(=O)Cc1cnsc1

20
C7H12O
H -1.7907 -0.1045 -0.5802
H -1.1671 2.2196 -0.8128
O 0.0504 -1.9672 -0.3137
C 0.6933 0.9980 -1.2800
H -1.7823 -2.3312 0.4375
H 0.3376 2.7676 -0.0429
C -1.4048 -0.1992 0.4369
H 1.9338 0.6898 0.4743
H -0.5909 -1.8055 1.6406
H 1.6270 -1.6147 0.9554
H 1.5004 1.4716 -1.8344
C 1.0659 0.2240 0.0032
H -2.2248 0.0396 1.1164
C -0.9631 -1.6390 0.6207
H -0.1670 1.0590 1.6950
C -0.2099 1.8986 -0.4047
C -0.2386 0.7666 0.6476
C 1.2512 -1.2759 -0.0194
H 0.1097 0.3752 -1.9561
H 1.9697 -1.5724 -0.7831

Structure: C1C[C@@H]2CC[C@@H]2CO1

25
C9H14N2
H 1.6770 -0.2175 -2.8466
H -0.6301 -1.4539 1.2362
H -1.8140 -1.2596 -0.0489
H -1.7756 0.4117 2.5419
C 0.9015 0.4414 2.3004
C 1.5565 0.6555 -0.0581
C -0.1779 -0.8827 -2.1203
H -1.2239 -1.0521 -2.3546
H 0.5238 2.1274 1.1477
H 0.3407 -2.3792 -0.7341
N 1.2128 -0.0798 3.2855
C 0.2417 -1.2904 -0.7306
H 2.5580 0.9385 0.2614
C 0.5238 1.0430 1.0169
C -0.8751 0.5737 0.5829
H -1.0833 1.0980 -0.3551
C -1.9464 0.9327 1.5992
H 1.9502 -1.2863 0.3785
H -2.9319 0.6496 1.2308
H -1.9546 2.0040 1.8015
H 1.3163 1.2270 -0.9549
C 0.6284 -0.3798 -3.0523
N 1.5613 -0.7575 -0.3914
H 0.2562 -0.1397 -4.0376
C -0.8353 -0.9241 0.3016

Structure: C=C[C@@H]1C[C@@H](C)[C@@H](C#N)CN1

25
C9H14N2
C 0.9882 -0.4717 -1.1774
C 0.4374 0.9410 -0.9791
C 2.3278 -1.8827 0.4494
H -1.5217 2.5988 1.3547
C -2.3035 0.0655 1.4900
H -0.1940 1.1890 -1.8358
H 1.6272 -2.7060 0.4035
H -0.2995 -1.5943 0.9979
H -2.1559 0.2198 -0.5805
H -1.6859 -2.1192 0.0355
C -0.9482 2.4875 0.4354
H 3.1976 -2.0139 1.0758
H -0.1422 3.2206 0.4457
C 2.1341 -0.7558 -0.2321
N -0.1281 -1.4089 -1.1357
H 0.1854 -2.3490 -1.3325
H 1.2611 1.6570 -0.9606
H -1.6037 2.7217 -0.4054
C -0.8923 -1.3765 0.1017
N -2.9202 0.0953 2.4681
H 2.8709 0.0378 -0.1502
H 0.2517 0.8616 1.1576
C -0.3873 1.0814 0.2960
C -1.4969 0.0188 0.2688
H 1.3981 -0.5180 -2.1907

Structure: C=C[C@@H]1C[C@@H](C)[C@H](C#N)CN1

25
C9H14N2
N 0.0556 0.0794 1.6557
H -0.3587 -1.4802 -1.2984
H -0.3738 0.0215 2.5695
C 1.0635 0.5856 -2.4581
H -1.7289 -3.8989 1.9666
H 1.1042 1.5784 -2.9040
C 0.0255 1.4511 1.1796
C 0.1377 -0.8186 -0.5867
H 2.0853 0.2618 -2.2531
H 0.6353 -0.0989 -3.1895
C 0.8435 2.9126 -0.6114
H 1.1432 -1.2129 -0.4126
C 0.8247 1.5323 -0.1222
C -0.6447 -2.2060 1.3332
H -0.9942 1.8131 0.9814
C -1.7580 -2.9050 1.5449
H -2.7295 -2.4986 1.2952
H 0.4712 2.1000 1.9317
H -1.6585 -0.5160 0.5456
C -0.6210 -0.8351 0.7371
N 0.8314 4.0020 -1.0000
H 1.8549 1.2335 0.0886
C 0.2400 0.5832 -1.1801
H 0.3228 -2.6217 1.5936
H -0.7714 0.9374 -1.4065

Structure: C=C[C@@H]1C[C@H](C)[C@@H](C#N)CN1

25
C9H14N2
H 3.0357 0.1253 -0.2429
H 3.2355 0.3235 1.4996
H 0.8389 0.9639 1.7081
C 2.6664 0.6601 0.6326
H -0.9856 -0.7022 2.1339
C -1.9097 1.1178 -1.3746
C 0.3640 0.9038 -0.3742
N -1.4234 -0.7619 0.1106
H -3.1424 -0.5612 -1.6973
H 0.5353 1.9731 -0.5203
C -0.6657 -1.2504 1.2451
H -3.3451 0.8459 -2.8815
H -1.4626 1.2103 0.6905
H 1.3559 -1.3740 2.0214
C 0.8570 -1.0598 1.1017
H 0.7054 0.3950 -1.2816
H -1.2181 -1.3271 -0.7073
H 2.8647 1.7215 0.4874
C -2.8463 0.4264 -2.0202
N 1.6965 -2.5788 -0.8652
H -0.9000 -2.3022 1.4004
H -1.6500 2.1132 -1.7185
C -1.1342 0.6355 -0.1856
C 1.3498 -1.9158 0.0173
C 1.1779 0.4183 0.8208

Structure: C=C[C@@H]1C[C@H](C)[C@H](C#N)CN1